Bond dissociation enthalpies, computed (gas phase, 298.15 K, ±2 kJ/mol)

CCC1CCCCC1OC

| bond | radicals formed | bond dissociation enthalpy (kJ/mol) |
| --- | --- | --- |
| C-C | methyl radical, [CH3] + [CH2]C1CCCCC1OC | 372.0 |
| C-C | ethyl radical, [CH2]C + COC1[CH]CCCC1 | 367.8 |
| C-O | CCC1[CH]CCCC1 + methoxy radical, C[O] | 360.8 |
| C-O | CCC1CCCCC1[O] + methyl radical, [CH3] | 346.8 |
| C-H | [CH2]CC1CCCCC1OC + hydrogen atom, [H] | 421.6 |
| C-H | C[CH]C1CCCCC1OC + hydrogen atom, [H] | 413.9 |
| C-H | CC[C]1CCCCC1OC + hydrogen atom, [H] | 410.1 |
| C-H | CCC1[CH]CCCC1OC + hydrogen atom, [H] | 413.0 |
| C-H | CCC1C[CH]CCC1OC + hydrogen atom, [H] | 413.6 |
| C-H | CCC1CC[CH]CC1OC + hydrogen atom, [H] | 414.1 |
| C-H | CCC1CCC[CH]C1OC + hydrogen atom, [H] | 415.2 |
| C-H | CCC1CCCC[C]1OC + hydrogen atom, [H] | 399.6 |
| C-H | [CH2]OC1CCCCC1CC + hydrogen atom, [H] | 398.3 |

NCNC(=O)C(F)CC(=O)O

| bond | radicals formed | bond dissociation enthalpy (kJ/mol) |
| --- | --- | --- |
| C-N | amino radical, [NH2] + [CH2]NC(=O)C(F)CC(=O)O | 350.1 |
| C-N | [CH2]N + [NH]C(=O)C(F)CC(=O)O | 402.9 |
| C-N | [NH]CN + O=[C]C(F)CC(=O)O | 427.5 |
| C-C | NCN[C]=O + O=C(O)C[CH]F | 378.1 |
| C-F | NCNC(=O)[CH]CC(=O)O + fluorine atom, [F] | 455.5 |
| C-C | NCNC(=O)[CH]F + [CH2]C(=O)O | 351.2 |
| C-C | [CH2]C(F)C(=O)NCN + O=[C]O | 392.5 |
| C-O | NCNC(=O)C(F)C[C]=O + hydroxyl radical, [OH] | 461.3 |
| N-H | [NH]CNC(=O)C(F)CC(=O)O + hydrogen atom, [H] | 428.5 |
| C-H | N[CH]NC(=O)C(F)CC(=O)O + hydrogen atom, [H] | 393.4 |
| N-H | NC[N]C(=O)C(F)CC(=O)O + hydrogen atom, [H] | 465.6 |
| C-H | NCNC(=O)[C](F)CC(=O)O + hydrogen atom, [H] | 396.2 |
| C-H | NCNC(=O)C(F)[CH]C(=O)O + hydrogen atom, [H] | 414.1 |
| O-H | NCNC(=O)C(F)CC([O])=O + hydrogen atom, [H] | 463.9 |